**Reaction enthalpies from bond strengths (calculated, isolated molecules, 298.15 K, bond dissociation enthalpies in kcal/mol, ±0.5 kcal/mol)**

O=C(O)CC=CCCO + CCl -> CCC=CCC(=O)O + OCCl; broken C-C in O=C(O)CC=CCCO 74.3, C-Cl in CCl 83.6; formed C-C in CCC=CCC(=O)O 75.3, C-Cl in OCCl 83.2; ΔH 157.9 - 158.5 = -0.6 kcal/mol